Calculated isomers (gas phase, 298.15 K, ±1.1 kJ/mol)

**C13H22N2O2**

isomer: relative enthalpy (kJ/mol)
- COC(=O)N1CN[C@H]2CCCC[C@]23CCC[C@@H]13: 21
- COC(=O)N1CN[C@H]2CCCC[C@@]23CCC[C@H]13: 81
- COC(=O)N1CN[C@H]2CCCC[C@@]23CCC[C@@H]13: 15
- COC(=O)N1CN[C@H]2CCCC[C@]23CCC[C@H]13: 0

**C6H11BO4**

- C=C[C@H](OC/C=C\O)B(O)O: 0
- C=C[C@H](OC/C=C/O)B(O)O: 3

**C11H22BBrClFN2O3**

- CC(C)O[C@H](F)C[C@]1(Br)N[C@H](B(O)O)[C@H](N(C)C)[C@H]1Cl: 36
- CC(C)O[C@H](F)C[C@]1(Br)N[C@H](B(O)O)[C@@H](N(C)C)[C@H]1Cl: 27
- CC(C)O[C@H](F)C[C@]1(Br)N[C@@H](B(O)O)[C@@H](N(C)C)[C@H]1Cl: 49
- CC(C)O[C@H](F)C[C@]1(Br)N[C@H](B(O)O)[C@@H](N(C)C)[C@@H]1Cl: 0